**Calculated enthalpies of homolysis of Clc1cccc(C2CC2)n1 (gas phase, 298.15 K, ±2 kJ/mol)**

bond  radicals formed             enthalpy of homolysis (kJ/mol)
C-Cl  [Cl] + [c]1cccc(C2CC2)n1    397
C-H   Clc1cccc([C]2CC2)n1 + [H]   423
C-H   Clc1cccc(C2[CH]C2)n1 + [H]  456
C-C   Clc1ccc[c]n1 + [CH]1CC1     470
C-H   Clc1c[c]cc(C2CC2)n1 + [H]   470
C-H   Clc1cc[c]c(C2CC2)n1 + [H]   477
C-H   Clc1[c]ccc(C2CC2)n1 + [H]   481